## Bond dissociation enthalpies, calculated (gas phase, 298.15 K, some bonds left out, from a machine-learned potential, ±0.02 eV)

### CC([SiH3])O[N+](=O)[O-]

bond	radicals formed	bond dissociation enthalpy (eV)
N-O	CC([O])[SiH3] + O=[N+][O-]	1.469
C-O	C[CH][SiH3] + [O][N+](=O)[O-]	3.367
C-C	methyl radical, [CH3] + O=[N+]([O-])O[CH][SiH3]	3.643
Si-H	CC([SiH2])O[N+](=O)[O-] + hydrogen atom, [H]	4.019
C-H	[CH2]C([SiH3])O[N+](=O)[O-] + hydrogen atom, [H]	4.346

### CCC(C)O[N+](=O)[O-]

bond	radicals formed	bond dissociation enthalpy (eV)
N-O	CCC(C)[O] + O=[N+][O-]	1.859
C-O	C[CH]CC + [O][N+](=O)[O-]	3.678
C-C	methyl radical, [CH3] + [CH2]C(C)O[N+](=O)[O-]	3.938
C-H	C[CH]C(C)O[N+](=O)[O-] + hydrogen atom, [H]	4.315
C-H	[CH2]CC(C)O[N+](=O)[O-] + hydrogen atom, [H]	4.421
C-H	[CH2]C(CC)O[N+](=O)[O-] + hydrogen atom, [H]	4.458